Geometry and vibrations, computed (isolated molecules, Å, at the energy minimum)

**COc1ccc([C@@H](C)CO)cc1, C10H14O2**

Frequencies (harmonic, cm-1): 30, 63, 98, 148, 173, 195, 223, 233, 266, 286, 341, 385, 416, 425, 466, 498, 558, 567, 648, 697, 745, 825, 828, 848, 911, 941, 951, 979, 1029, 1039, 1081, 1085, 1107, 1134, 1154, 1183, 1196, 1208, 1214, 1239, 1286, 1318, 1327, 1338, 1379, 1392, 1410, 1431, 1456, 1480, 1504, 1505, 1506, 1516, 1518, 1554, 1628, 1664, 2995, 3022, 3037, 3045, 3090, 3095, 3110, 3122, 3160, 3175, 3176, 3205, 3219, 3809
Zero-point energy: 585.5 kJ/mol
Entropy at 298.15 K (vibrations below 60 cm^-1 counted as 60): 452.3 J/(mol K)
Rotational constants (GHz): 2.091, 0.467, 0.446

26
C10H14O2
H 2.6881 -1.9830 2.2195
H 0.6997 -2.5118 0.3147
H 3.1750 0.4535 2.5959
C 2.2292 0.7009 2.1138
H -2.7147 0.6682 0.8888
O 1.4826 -2.7623 0.8127
H -2.7499 0.0654 -3.4955
C 1.7447 -1.7260 1.7394
H 1.4676 0.7745 2.8906
H 1.4654 -0.1078 -1.6025
H 2.3262 1.6801 1.6484
C -0.6180 0.3644 -1.7433
C 0.5537 0.0636 -1.0446
C -3.0173 1.0076 -3.0143
H -2.3416 1.7932 -3.3563
C 1.8578 -0.3558 1.0772
C -0.6184 0.2018 1.0300
O -2.9911 0.8893 -1.6055
C 0.5829 -0.0161 0.3414
H 2.6585 -0.4223 0.3366
H -4.0373 1.2694 -3.2735
C -1.7942 0.5853 -1.0373
H 0.9719 -1.6929 2.5166
H -0.6392 0.1409 2.1105
C -1.7893 0.4981 0.3573
H -0.5921 0.4218 -2.8203

**COc1ccc([C@@H](CO)CC(C)C)cc1, C13H20O2**

Frequencies (harmonic, cm-1): 27, 38, 48, 80, 94, 123, 152, 164, 195, 232, 251, 259, 286, 289, 309, 342, 376, 391, 419, 424, 444, 502, 527, 538, 597, 645, 705, 746, 824, 827, 833, 848, 883, 931, 950, 972, 975, 977, 988, 1030, 1058, 1066, 1085, 1099, 1120, 1151, 1167, 1183, 1197, 1204, 1204, 1214, 1231, 1252, 1286, 1291, 1335, 1336, 1343, 1375, 1378, 1395, 1398, 1407, 1421, 1428, 1458, 1480, 1484, 1494, 1501, 1507, 1511, 1514, 1518, 1518, 1555, 1627, 1662, 2995, 3005, 3021, 3023, 3024, 3029, 3043, 3059, 3089, 3095, 3096, 3101, 3107, 3114, 3158, 3172, 3174, 3205, 3218, 3809
Zero-point energy: 808.8 kJ/mol
Entropy at 298.15 K (vibrations below 60 cm^-1 counted as 60): 532.2 J/(mol K)
Rotational constants (GHz): 0.808, 0.342, 0.286

35
C13H20O2
H -0.1451 -2.9386 -0.8047
H -3.7462 -0.1033 0.9929
H 1.4345 1.0893 -1.8180
H -2.6891 2.5294 -1.4039
H -1.6365 1.0109 0.2951
C 1.6739 -0.2739 1.7822
C -2.3104 0.6138 -0.4698
H -1.2677 1.7098 -2.0389
H -2.5118 -1.2040 -1.5917
H -0.7698 -2.7084 -2.4405
H -2.8814 1.1498 -2.4860
H 3.8638 -0.2432 3.4757
H -4.0638 1.5343 0.4160
H -1.9253 -1.4346 0.0433
O 3.4945 1.3033 2.1418
H 1.8541 -2.0561 -1.6972
C -0.0612 -2.3232 -1.7081
H 3.1206 2.0053 -0.2519
H 2.6923 0.9795 4.0285
H -0.3330 -0.3087 -2.3019
H 1.7268 -0.6724 2.7835
C -1.8340 -0.7903 -0.8369
C 2.5358 0.7363 1.3625
H -4.4186 0.1510 -0.6181
H 4.4184 1.3853 3.9193
O 1.2196 -2.4633 -2.2934
C 0.6140 -0.3043 -0.4090
H 0.0660 -1.5660 1.2395
C -0.4024 -0.8743 -1.3702
C -3.7147 0.5459 0.1174
C 0.7272 -0.7812 0.8941
C 3.6129 0.8189 3.4647
C 1.4946 0.7049 -0.8076
C -2.2801 1.5543 -1.6685
C 2.4423 1.2241 0.0597

**COc1ccc([C@@H](CO)CS(C)(=O)=O)cc1, C11H16O4S**

Frequencies (harmonic, cm-1): 23, 44, 48, 86, 97, 148, 159, 167, 186, 203, 231, 251, 273, 287, 318, 324, 374, 418, 423, 446, 493, 509, 551, 554, 567, 631, 663, 714, 730, 769, 783, 823, 833, 849, 892, 930, 963, 975, 980, 985, 1006, 1033, 1065, 1083, 1125, 1131, 1161, 1174, 1183, 1199, 1212, 1216, 1247, 1264, 1289, 1330, 1338, 1350, 1354, 1364, 1375, 1416, 1436, 1447, 1458, 1463, 1463, 1480, 1506, 1512, 1518, 1555, 1627, 1662, 3022, 3045, 3058, 3061, 3065, 3090, 3106, 3129, 3159, 3169, 3169, 3177, 3194, 3205, 3219, 3763
Zero-point energy: 690.1 kJ/mol
Entropy at 298.15 K (vibrations below 60 cm^-1 counted as 60): 536.5 J/(mol K)
Rotational constants (GHz): 1.184, 0.203, 0.194

32
C11H16O4S
C 2.4187 0.4753 0.0560
C -2.4613 1.9563 0.6896
H 0.8988 -3.8892 -2.4471
C 1.1638 0.1031 -0.7491
H 0.2427 0.2644 1.8248
H 1.3285 0.4462 -1.7732
O 3.3356 -2.3880 -0.4255
C 0.9314 -1.4130 -0.7975
C -0.9762 1.3874 -1.1160
O -3.6258 2.5663 1.0380
S 2.3262 -2.2987 -1.4521
C -2.1441 1.9818 -0.6684
H 0.0841 -1.6407 -1.4444
H -2.8212 2.4751 -1.3510
O 2.6703 -1.7367 -2.7258
H 3.3047 0.3046 -0.5580
H 1.3563 -4.3356 -0.7663
H -0.7371 1.4199 -2.1718
H -1.8178 1.3043 2.6431
H -3.2272 3.0556 3.0157
H 2.5358 -4.5074 -2.0944
C -1.5989 1.3328 1.5870
H 0.7440 -1.8078 0.2009
O 2.5291 -0.2299 1.2799
H -4.0927 1.5191 2.7674
C -0.0973 0.7565 -0.2318
C -3.9747 2.5428 2.4080
H -4.9224 3.0646 2.4842
C 1.6984 -3.9278 -1.7132
H 2.3722 1.5362 0.2968
H 2.9842 -1.0544 1.0740
C -0.4279 0.7373 1.1202

**COc1ccc([C@@H](CO)C[N+](=O)[O-])cc1, C10H13NO4**

Frequencies (harmonic, cm-1): 19, 46, 53, 88, 102, 152, 166, 180, 204, 250, 264, 285, 312, 411, 423, 455, 489, 507, 532, 548, 626, 641, 679, 710, 743, 792, 828, 834, 848, 897, 940, 964, 982, 987, 1011, 1033, 1080, 1089, 1130, 1137, 1183, 1200, 1208, 1213, 1217, 1247, 1291, 1308, 1336, 1340, 1360, 1378, 1411, 1420, 1427, 1459, 1480, 1481, 1507, 1511, 1518, 1556, 1605, 1627, 1663, 3024, 3033, 3049, 3092, 3108, 3111, 3160, 3170, 3186, 3200, 3207, 3221, 3793
Zero-point energy: 596.5 kJ/mol
Entropy at 298.15 K (vibrations below 60 cm^-1 counted as 60): 500.7 J/(mol K)
Rotational constants (GHz): 1.533, 0.266, 0.244

28
C10H13NO4
O -3.5232 -1.7188 -2.5736
C 0.5987 0.6866 0.0374
H -1.1944 -1.7905 -1.8540
C 1.8090 0.5894 0.7231
H 4.5439 0.3275 1.1391
C -0.1861 -1.2958 1.1256
H -2.4481 -0.8060 0.0074
H 4.9826 0.0076 2.8309
N -2.7948 -0.7479 -2.6760
H 2.5698 1.3352 0.5534
H -2.2451 1.6996 0.4068
C -2.3344 1.2400 -0.5757
O -1.6805 2.0967 -1.4948
H -0.8088 -0.1539 -2.4766
H -0.9615 -2.0330 1.2936
C 1.0105 -1.4067 1.8118
O -3.0583 0.2591 -3.3282
H 1.1852 -2.2121 2.5104
H -2.0392 1.8980 -2.3653
O 3.1527 -0.6451 2.3341
C -1.5129 -0.7552 -1.9104
H -3.3977 1.1681 -0.8165
H 3.8379 1.3107 2.4457
C -0.4155 -0.2468 0.2305
C 2.0162 -0.4600 1.6135
C -1.7287 -0.1686 -0.5138
H 0.4424 1.5091 -0.6462
C 4.1804 0.3127 2.1680

**COc1ccc([C@@H](CO)Cc2ccco2)cc1, C14H16O3**

Frequencies (harmonic, cm-1): 19, 26, 37, 66, 74, 102, 137, 162, 188, 201, 262, 279, 315, 331, 345, 384, 407, 423, 467, 508, 556, 578, 610, 647, 661, 699, 734, 743, 748, 813, 826, 827, 844, 874, 898, 904, 946, 949, 977, 1007, 1026, 1031, 1052, 1073, 1084, 1107, 1108, 1130, 1170, 1183, 1187, 1196, 1205, 1213, 1234, 1245, 1275, 1287, 1297, 1333, 1337, 1362, 1376, 1401, 1425, 1430, 1458, 1476, 1480, 1507, 1518, 1518, 1553, 1555, 1628, 1647, 1664, 2996, 3022, 3035, 3057, 3089, 3090, 3096, 3158, 3169, 3178, 3204, 3220, 3257, 3268, 3291, 3810
Zero-point energy: 719.5 kJ/mol
Entropy at 298.15 K (vibrations below 60 cm^-1 counted as 60): 533.6 J/(mol K)
Rotational constants (GHz): 0.567, 0.347, 0.248

33
C14H16O3
C 1.9978 -1.3894 0.0024
C -2.4214 -0.8847 -1.4329
O 2.0350 3.1129 -0.7931
H 1.7708 -0.2730 -1.7947
H -1.3447 2.0095 -2.6546
H 2.1585 -1.8460 3.9497
C 1.1243 2.5390 -1.7098
H -1.9163 -1.6793 -1.9530
H 0.5002 -0.6586 2.9624
H 2.3768 2.4023 -0.2439
H -0.4316 0.5068 -2.7549
O -2.9195 1.1463 -0.6622
O 2.1936 -2.5722 2.0061
H 2.6669 -2.1201 -0.4288
H -4.5774 0.6922 0.4917
H -0.3822 1.1770 1.6029
C -0.9499 1.1768 -2.0671
H 0.6709 3.3715 -2.2466
H 2.3893 -3.5925 3.7225
C -3.8270 0.2694 -0.1499
H -4.1313 -1.8713 -0.3380
C 0.2908 0.4611 1.1487
C 1.4897 -0.3466 -0.7514
C 0.7892 -0.5855 1.9256
H 1.6507 1.9198 -2.4456
C 1.8520 -2.7185 3.3704
C 1.6470 -1.5152 1.3486
H 0.7791 -2.8762 3.4933
C 0.0399 1.7185 -1.0223
H -0.5045 2.3862 -0.3512
C 0.6242 0.6017 -0.1916
C -2.0673 0.4244 -1.4468
C -3.5735 -0.9863 -0.5859

**COc1ccc(C[C@@H](CO)B(O)O)cc1, C10H15BO4**

Frequencies (harmonic, cm-1): 26, 41, 48, 60, 92, 137, 163, 175, 228, 248, 267, 273, 311, 339, 359, 374, 423, 434, 471, 510, 543, 569, 580, 646, 653, 727, 741, 770, 788, 826, 838, 860, 872, 950, 975, 1008, 1029, 1031, 1038, 1049, 1084, 1110, 1122, 1139, 1177, 1183, 1195, 1213, 1229, 1238, 1253, 1284, 1299, 1328, 1333, 1349, 1362, 1418, 1427, 1453, 1455, 1480, 1493, 1506, 1518, 1534, 1555, 1629, 1664, 2991, 3004, 3020, 3037, 3069, 3088, 3099, 3156, 3166, 3168, 3202, 3217, 3721, 3850, 3860
Zero-point energy: 652.9 kJ/mol
Entropy at 298.15 K (vibrations below 60 cm^-1 counted as 60): 518.4 J/(mol K)
Rotational constants (GHz): 1.444, 0.240, 0.227

30
C10H15BO4
H 1.3827 -0.9204 1.1008
H -0.0665 1.7363 1.7338
H -1.3408 -0.5185 -3.1031
H 0.0650 -1.5532 4.3415
H -0.7548 0.3005 -5.1683
H -2.0084 -0.2286 -0.7679
B -1.0806 -0.2330 3.5518
H -0.9982 -1.1645 1.5902
C 0.1815 -0.2520 -5.0708
C 1.4055 1.1065 -1.9428
H -2.4353 0.6040 4.6403
H 2.3568 1.4807 -2.2937
H 0.7161 -0.2272 -6.0145
C 1.0126 -0.7745 2.1169
C -1.0443 0.1461 -1.0888
H 1.6171 0.0054 2.5929
O -2.1150 0.6387 3.7360
C 1.0101 1.2648 -0.6246
C -0.2211 0.7862 -0.1689
H 1.6693 1.7763 0.0662
H -0.0366 -1.2877 -4.8043
H 2.0403 -2.3001 2.8038
O 1.1318 -2.0000 2.8540
C -0.4502 -0.3597 2.0981
O 1.0359 0.3544 -4.1227
C 0.5655 0.4601 -2.8493
C -0.6363 0.9259 1.2719
O -0.6504 -0.9635 4.6142
H -1.6839 1.2190 1.3284
C -0.6679 -0.0219 -2.4212